**Bond strengths (computed, gas phase, 298.15 K, ±2 kJ/mol)**

**CP(C)CCC(=O)O**

| bond | radicals formed | bond dissociation enthalpy (kJ/mol) |
| --- | --- | --- |
| C-P | methyl radical, [CH3] + C[P]CCC(=O)O | 311.0 |
| C-P | C[P]C + [CH2]CC(=O)O | 304.1 |
| C-C | [CH2]P(C)C + [CH2]C(=O)O | 337.7 |
| C-C | [CH2]CP(C)C + O=[C]O | 382.7 |
| C-O | CP(C)CC[C]=O + hydroxyl radical, [OH] | 457.1 |
| C-H | [CH2]P(C)CCC(=O)O + hydrogen atom, [H] | 408.1 |
| C-H | CP(C)[CH]CC(=O)O + hydrogen atom, [H] | 401.8 |
| C-H | CP(C)C[CH]C(=O)O + hydrogen atom, [H] | 380.9 |
| O-H | CP(C)CCC([O])=O + hydrogen atom, [H] | 458.5 |

**CS(=O)(=O)C(CC#N)C(=O)O**

| bond | radicals formed | bond dissociation enthalpy (kJ/mol) |
| --- | --- | --- |
| C-S | methyl radical, [CH3] + N#CCC(C(=O)O)[S](=O)=O | 313.1 |
| C-S | C[S](=O)=O + N#CC[CH]C(=O)O | 258.2 |
| C-C | CS(=O)(=O)[CH]C(=O)O + [CH2]C#N | 332.9 |
| C-C | [CH2]C(C(=O)O)S(C)(=O)=O + [C]#N | 487.8 |
| C-C | CS(=O)(=O)[CH]CC#N + O=[C]O | 375.9 |
| C-O | CS(=O)(=O)C([C]=O)CC#N + hydroxyl radical, [OH] | 463.6 |
| C-H | [CH2]S(=O)(=O)C(CC#N)C(=O)O + hydrogen atom, [H] | 438.9 |
| C-H | CS(=O)(=O)[C](CC#N)C(=O)O + hydrogen atom, [H] | 402.3 |
| C-H | CS(=O)(=O)C([CH]C#N)C(=O)O + hydrogen atom, [H] | 398.3 |
| O-H | CS(=O)(=O)C(CC#N)C([O])=O + hydrogen atom, [H] | 470.9 |